## Bonds broken and formed (calculated, isolated molecules, 298.15 K, bond dissociation enthalpies in kcal/mol, ±0.6 kcal/mol)

CSc1cccc(OCC2CC2)c1 + N → NCC1CC1 + CSc1cccc(O)c1: ΔH 1.2 kcal/mol
  broken: C-O in CSc1cccc(OCC2CC2)c1 63.9, N-H in N 107.2
  formed: C-N in NCC1CC1 83.0, O-H in CSc1cccc(O)c1 86.9

C=CCS(=O)(=O)NCCN + O → NCCNS(=O)(=O)CO + C=C: ΔH 14.3 kcal/mol
  broken: C-C in C=CCS(=O)(=O)NCCN 103.2, O-H in O 118.6
  formed: C-O in NCCNS(=O)(=O)CO 97.0, C-H in C=C 110.5